Relaxed molecules: calculated positions (Å); atoms in the order of the SMILES, hydrogens last

O=CN(CS)Cc1ccc(F)cc1:

atom  x (Å)  y (Å)  z (Å)
O1    3.83   -0.40  -0.77
C2    2.83   -0.84  -0.24
N3    1.71   -0.11  0.02
C4    1.74   1.30   -0.27
S5    2.45   2.31   1.07
C6    0.68   -0.60  0.92
C7    -0.70  -0.45  0.35
C8    -1.68  0.26   1.04
C9    -2.96  0.41   0.53
C10   -3.25  -0.17  -0.70
F11   -4.48  -0.03  -1.21
C12   -2.30  -0.87  -1.42
C13   -1.03  -1.01  -0.89
H14   2.74   -1.89  0.07
H15   0.73   1.66   -0.41
H16   2.32   1.46   -1.17
H17   3.70   1.88   0.88
H18   0.90   -1.66  1.10
H19   0.75   -0.08  1.87
H20   -1.43  0.71   2.00
H21   -3.73  0.95   1.06
H22   -2.57  -1.30  -2.38
H23   -0.27  -1.54  -1.45

CCSC:

atom  x (Å)  y (Å)  z (Å)
C1    0.74   0.92   -0.97
C2    -0.19  -0.28  -1.05
S3    0.10   -1.52  0.23
C4    -0.48  -0.62  1.68
H5    0.54   1.60   -1.80
H6    0.60   1.47   -0.04
H7    1.78   0.60   -1.02
H8    -0.05  -0.82  -1.99
H9    -1.23  0.02   -1.00
H10   -1.51  -0.30  1.54
H11   0.15   0.24   1.90
H12   -0.44  -1.31  2.52

C=C(C)[C@H]1N[C@@H]1C(C)=O:

atom  x (Å)  y (Å)  z (Å)
C1    -0.75  2.48   -0.92
C2    -0.88  1.49   -0.04
C3    -1.14  1.71   1.42
C4    -0.77  0.07   -0.44
N5    -0.30  -0.24  -1.78
C6    0.59   -0.55  -0.66
C7    0.72   -1.98  -0.27
C8    1.88   -2.33  0.62
O9    -0.08  -2.80  -0.66
H10   -0.83  3.51   -0.61
H11   -0.57  2.27   -1.96
H12   -2.08  1.24   1.73
H13   -0.35  1.26   2.03
H14   -1.19  2.77   1.66
H15   -1.49  -0.61  -0.02
H16   -0.71  -1.12  -2.07
H17   1.46   0.09   -0.56
H18   1.87   -1.70  1.51
H19   2.81   -2.14  0.10
H20   1.82   -3.38  0.91

C=C[C@H](O/C=C\c1ccc(C#N)cc1)[S@@](C)=O:

atom  x (Å)  y (Å)  z (Å)
C1    0.86   -2.09  2.58
C2    0.35   -3.02  1.78
C3    0.05   -2.82  0.34
O4    0.35   -1.51  -0.05
C5    0.51   -1.29  -1.39
C6    0.65   -0.07  -1.92
C7    0.61   1.23   -1.26
C8    0.85   2.37   -2.05
C9    0.82   3.64   -1.51
C10   0.55   3.81   -0.15
C11   0.52   5.12   0.42
N12   0.49   6.18   0.89
C13   0.30   2.69   0.65
C14   0.34   1.42   0.10
S15   -1.72  -3.25  0.00
C16   -2.43  -1.76  0.69
O17   -1.88  -3.16  -1.48
H18   1.06   -2.30  3.62
H19   1.11   -1.10  2.21
H20   0.13   -4.01  2.16
H21   0.59   -3.54  -0.29
H22   0.52   -2.18  -2.01
H23   0.80   -0.06  -2.99
H24   1.06   2.24   -3.10
H25   1.01   4.51   -2.13
H26   0.09   2.83   1.70
H27   0.14   0.57   0.73
H28   -2.07  -0.91  0.12
H29   -3.51  -1.86  0.58
H30   -2.16  -1.69  1.74